**Reaction thermochemistry, computed (isolated molecules, 298.15 K, from a machine-learned potential, ±3 kJ/mol)**

{"reaction": "CC(=O)CC(=O)C=CO + C=CC=C (1,3-butadiene) = CC(=O)CC(=O)C1CC=CCC1O", "type": "Diels-Alder reaction with 1,3-butadiene", "delta_h_kj_per_mol": -123}
{"reaction": "CC(=O)CC(=O)C=CO + [H][H] (hydrogen) = CC(=O)CC(=O)CCO", "type": "hydrogenation of the C=C bond", "delta_h_kj_per_mol": -68}
{"reaction": "CC(=O)CC(=O)C=CO + C (methane) = CC(=O)C=CO + CC(C)=O (acetone)", "type": "exchange of groups with methane", "delta_h_kj_per_mol": 4}
{"reaction": "CC(=O)CC(=O)C=CO + C#N (hydrogen cyanide) = CC(=O)CC(O)(C#N)C=CO", "type": "addition of hydrogen cyanide to the carbonyl group", "delta_h_kj_per_mol": -14}